Calculated positions (bohr), relaxed molecules. Atoms in the order of the SMILES, hydrogens last

**Nc1cc(-c2ccc(F)cc2)[nH]n1**

21
Nc1cc(-c2ccc(F)cc2)[nH]n1
N -4.751 4.188 -5.055
C -3.028 2.528 -3.961
C -2.317 2.395 -1.392
C -0.674 0.372 -1.263
C 0.713 -0.721 0.862
C 3.053 -1.887 0.503
C 4.365 -2.930 2.524
C 3.313 -2.767 4.909
F 4.572 -3.761 6.873
C 1.007 -1.612 5.341
C -0.290 -0.599 3.299
N -0.490 -0.540 -3.643
N -1.932 0.740 -5.329
H -4.620 4.176 -6.956
H -4.607 5.962 -4.382
H -2.881 3.621 0.128
H 3.890 -1.939 -1.362
H 6.180 -3.827 2.275
H 0.254 -1.535 7.235
H -2.113 0.275 3.592
H 0.363 -2.138 -4.198

**C=C/C=C(/CC(C)=O)C(=O)[Si](C)(C)C**

32
C=C/C=C(/CC(C)=O)C(=O)[Si](C)(C)C
C -3.368 4.949 4.566
C -2.131 3.823 2.669
C -3.332 2.059 0.943
C -2.188 0.859 -0.978
C -3.603 -0.790 -2.788
C -2.580 -3.467 -2.831
C -3.863 -5.286 -4.598
O -0.795 -4.083 -1.533
C 0.577 1.105 -1.564
O 1.182 1.609 -3.745
Si 3.292 0.294 0.733
C 5.104 3.268 1.325
C 2.101 -1.138 3.720
C 5.286 -1.984 -1.052
H -2.430 6.266 5.813
H -5.351 4.577 4.901
H -0.155 4.264 2.365
H -5.348 1.775 1.213
H -3.424 -0.036 -4.706
H -5.618 -0.845 -2.348
H -5.899 -5.286 -4.281
H -3.548 -4.677 -6.540
H -3.106 -7.172 -4.335
H 4.079 4.621 2.492
H 5.567 4.184 -0.464
H 6.875 2.832 2.287
H 3.689 -1.701 4.911
H 0.920 0.155 4.806
H 0.993 -2.820 3.289
H 5.856 -1.171 -2.855
H 4.235 -3.717 -1.419
H 6.983 -2.462 0.016